Geometry (calculated, isolated molecules, Å, at the energy minimum):

38
C13H22O2S
O 1.78 2.06 0.45
H 0.03 1.08 -0.92
H 4.36 -0.02 2.03
H 0.80 -1.12 -3.71
H -0.03 -2.97 -2.27
H 3.89 0.49 0.39
C -0.52 0.15 -0.78
H 4.02 1.70 1.68
H -0.60 -2.68 -0.63
C -0.61 -0.20 0.73
C -0.89 1.99 1.67
H -2.24 -0.87 1.99
H 0.77 0.55 -3.14
H -0.82 2.53 0.72
C -0.55 -2.25 -1.63
C 1.49 1.19 1.23
C 0.26 -0.41 -3.09
O 2.40 0.40 1.83
C 0.09 0.83 1.65
C 0.18 -0.91 -1.65
H -2.54 1.23 2.85
C 1.62 -1.10 -1.15
H 2.14 -1.82 -1.78
H -0.74 -0.28 -3.51
H -3.03 1.85 1.27
H -1.57 -2.14 -2.02
H -0.20 -1.19 0.89
S -2.23 0.52 -1.34
H 0.15 0.37 2.64
H 2.16 -0.16 -1.18
H -3.01 -1.47 -0.22
H 1.65 -1.48 -0.13
C 3.75 0.67 1.46
C -2.07 -0.12 1.21
C -2.25 1.30 1.80
H -3.99 -0.04 0.17
H -0.68 2.70 2.47
C -2.97 -0.40 0.02
SMILES: COC(=O)[C@H]1CC[C@H]2CS[C@H](C(C)(C)C)[C@H]21

38
C13H22O2S
C 1.26 -0.82 -0.08
H -3.87 0.65 -1.61
H -0.78 3.32 0.78
H -1.11 -3.37 0.10
C -0.39 -1.53 -1.82
H -0.91 -2.38 -2.26
H 0.73 -3.94 -1.46
H 1.58 3.18 2.14
H 0.74 3.44 -0.09
C 0.14 2.79 0.54
C 0.39 -1.99 -0.59
H 1.86 -3.54 -0.16
C 2.29 0.15 2.25
C 0.57 0.38 0.57
C -0.15 1.45 -0.24
C 1.32 -3.13 -1.01
O -2.32 0.72 0.51
O -2.14 1.79 -1.45
H -0.05 -2.77 1.39
H -1.13 -0.78 -1.58
H -4.05 2.18 -0.73
H 0.28 -1.12 -2.58
C -1.64 1.25 -0.33
H 0.25 2.11 2.60
H -3.81 2.20 -2.50
H 1.85 -0.46 -0.93
H 0.25 1.52 -1.26
H 1.65 -0.05 3.10
C -0.58 -2.49 0.48
C 0.93 2.38 1.79
C 1.66 1.15 1.30
H 3.28 0.44 2.60
S 2.46 -1.36 1.23
H -1.33 -1.73 0.72
C -3.56 1.70 -1.57
H 2.41 1.45 0.56
H 2.04 -2.79 -1.75
H -0.13 0.01 1.33
SMILES: COC(=O)[C@H]1CC[C@H]2CS[C@@H](C(C)(C)C)[C@@H]21

30
C9H16N2O2S
H -0.12 2.51 4.39
H 0.96 -4.35 -1.29
C 1.34 -0.82 -2.03
C -0.36 3.15 3.54
C -0.23 1.47 -0.45
H 1.59 -0.17 -2.88
H -1.70 0.67 0.91
C -0.61 0.69 0.82
O 1.04 1.19 2.49
H 0.01 -3.25 0.48
C -0.69 0.69 -1.67
C -0.14 -0.74 -1.70
N 0.36 -2.65 -0.26
H -1.52 -1.64 -0.34
S 1.79 -2.51 -2.53
H 0.54 3.67 3.23
N -0.11 -0.67 0.82
O -0.88 2.37 2.46
H 0.86 1.60 -0.46
H 1.96 -0.52 -1.18
H -0.68 -1.27 -2.49
H -1.14 3.85 3.79
C 0.55 -3.37 -1.50
H -1.79 0.64 -1.65
H -0.41 1.21 -2.59
C -0.04 1.41 2.02
H -0.68 2.46 -0.43
C -0.43 -1.44 -0.37
H 0.90 -0.67 0.96
H -0.37 -3.50 -2.08
SMILES: COC(=O)[C@H]1CC[C@H]2CSCN[C@H]2N1

30
C9H16N2O2S
H 0.75 -0.71 2.34
H -0.11 1.86 -0.49
H -1.08 -3.42 -1.29
C -0.86 0.04 -1.03
C 1.37 1.73 1.34
C -0.42 -1.42 -0.84
N -1.19 0.43 -2.39
S -1.76 -2.15 -3.17
H -2.38 -2.31 -0.87
O 2.36 1.45 2.20
H 3.14 3.37 2.40
H 0.52 -1.53 -1.40
H 0.61 -2.45 0.75
H -1.78 0.18 -0.43
H -0.34 0.43 -2.93
N 0.23 0.91 -0.62
H 3.53 2.18 3.68
H 1.91 2.93 3.60
C -0.18 -1.71 0.65
H -0.73 0.07 1.77
H -2.40 -0.03 -4.01
H -3.12 -0.32 -2.43
C 0.98 0.50 0.56
H -1.08 -2.16 1.08
C 0.17 -0.45 1.45
C 2.75 2.56 3.02
O 0.85 2.81 1.24
C -1.43 -2.40 -1.41
C -2.20 -0.39 -3.01
H 1.90 -0.00 0.26
SMILES: COC(=O)[C@H]1CC[C@H]2CSCN[C@@H]2N1

33
C11H16F3NO2
O 0.68 3.08 0.94
C -1.54 -2.99 -2.15
C 1.17 2.02 1.24
F -2.59 -2.90 -2.97
C 3.25 2.84 0.59
H 0.61 0.35 -0.80
H 3.18 3.71 1.25
F -0.75 -3.98 -2.61
C -1.68 0.98 0.39
N -1.63 -0.58 -1.60
F -2.01 -3.38 -0.95
H -2.77 1.08 0.43
H 1.89 -0.60 1.16
H 0.38 -1.31 1.75
H -1.31 2.08 2.21
H 0.74 0.81 2.88
H -1.68 -1.15 0.46
C 0.42 0.85 1.84
H -0.45 -1.49 -3.09
H -1.30 1.78 -0.25
C 0.40 -1.76 -1.08
H 2.91 3.11 -0.40
C -1.10 1.09 1.80
C -0.79 -1.68 -2.07
H 4.28 2.48 0.56
H 1.35 -1.81 -1.60
O 2.48 1.76 1.11
C 0.80 -0.48 1.17
C -1.29 -0.36 -0.19
C 0.23 -0.51 -0.23
H -1.57 0.36 2.44
H -2.61 -0.74 -1.76
H 0.31 -2.65 -0.45
SMILES: COC(=O)[C@H]1CC[C@H]2N[C@H](C(F)(F)F)C[C@@H]2C1

33
C11H16F3NO2
C -1.14 1.44 -0.05
H -1.53 0.36 1.77
H 3.19 2.48 -0.13
C -1.09 -1.09 0.25
H -3.00 -4.46 1.41
O -1.14 -2.73 2.02
N 1.10 2.42 -0.65
F 2.89 3.46 -2.53
H 3.03 -0.17 -1.09
H 2.84 0.30 0.60
H -1.57 2.37 0.34
C -3.56 -3.53 1.44
H 0.84 -2.00 -0.05
H -2.80 0.19 0.57
H -1.39 -1.26 -0.79
F 2.29 1.47 -3.09
C 2.97 2.17 -2.18
H -3.65 -3.21 2.47
H 1.06 3.34 -0.24
C -1.68 -2.20 1.07
C 0.95 0.13 -0.43
H -4.54 -3.66 0.99
H -1.38 1.39 -1.12
H 0.73 -1.00 1.39
H 0.59 1.47 1.19
C 2.44 0.44 -0.41
C 0.36 1.42 0.11
C 2.48 1.94 -0.77
O -2.91 -2.53 0.65
C -1.72 0.24 0.70
F 4.26 1.82 -2.30
C 0.44 -1.07 0.34
H 0.63 0.05 -1.48
SMILES: COC(=O)[C@H]1CC[C@@H]2N[C@H](C(F)(F)F)C[C@H]2C1